Reaction thermochemistry, calculated (isolated molecules, 298.15 K, from a machine-learned potential, ±0.02 eV)

| reaction | type | heat of reaction (eV) | ΔG (eV) | log10 K |
| --- | --- | --- | --- | --- |
| O=[N+]([O-])c1cc(O)cs1 + 3 hydrogen, [H][H] → Nc1cc(O)cs1 + 2 water, O | reduction of the nitro group with hydrogen | -4.764 | -4.640 | 78.4 |